Bond dissociation enthalpy by substituent (computed, gas phase, 298.15 K, ±2 kJ/mol)

| substituent | molecule | product | bond dissociation enthalpy (kJ/mol) |
| --- | --- | --- | --- |
| vinyl | C=CCC(=O)CC=[N+]=[N-] | C=C[CH]C(=O)CC=[N+]=[N-] + [H] | 337 |
| methyl | CCC(=O)CC=[N+]=[N-] | C[CH]C(=O)CC=[N+]=[N-] + [H] | 380 |
| carboxy | [N-]=[N+]=CCC(=O)CC(=O)O | [N-]=[N+]=CCC(=O)[CH]C(=O)O + [H] | 383 |
| methoxycarbonyl | COC(=O)CC(=O)CC=[N+]=[N-] | COC(=O)[CH]C(=O)CC=[N+]=[N-] + [H] | 389 |
| isopropyl | CC(C)CC(=O)CC=[N+]=[N-] | CC(C)[CH]C(=O)CC=[N+]=[N-] + [H] | 388 |
| dimethylamino | CN(C)CC(=O)CC=[N+]=[N-] | CN(C)[CH]C(=O)CC=[N+]=[N-] + [H] | 332 |
| acetyl | CC(=O)CC(=O)CC=[N+]=[N-] | CC(=O)[CH]C(=O)CC=[N+]=[N-] + [H] | 383 |
| H | CC(=O)CC=[N+]=[N-] | [CH2]C(=O)CC=[N+]=[N-] + [H] | 403 |